## Geometry and vibrations (computed, isolated molecules, Å, at the energy minimum)

### C=CCOC(=O)OCC, C6H10O3

19
C=CCOC(=O)OCC
C -1.52 3.33 1.41
C -0.68 2.30 1.31
C 0.33 2.20 0.22
O 0.10 1.04 -0.61
C 0.52 -0.11 -0.09
O 1.07 -0.24 0.97
O 0.22 -1.09 -0.94
C 0.62 -2.40 -0.50
C 0.16 -3.37 -1.54
H -2.23 3.40 2.22
H -1.51 4.13 0.69
H -0.69 1.50 2.03
H 1.34 2.14 0.62
H 0.26 3.04 -0.47
H 0.18 -2.59 0.48
H 1.71 -2.41 -0.38
H 0.45 -4.38 -1.26
H 0.61 -3.15 -2.51
H -0.92 -3.34 -1.65

Harmonic vibrations (cm^-1): 44, 68, 86, 104, 148, 177, 262, 293, 354, 376, 416, 531, 676, 732, 805, 822, 907, 920, 954, 976, 994, 1028, 1055, 1149, 1156, 1191, 1196, 1308, 1310, 1311, 1328, 1395, 1414, 1442, 1467, 1495, 1495, 1509, 1531, 1697, 1794, 3054, 3070, 3079, 3115, 3135, 3143, 3145, 3146, 3184, 3241
Zero-point energy: 4.292 eV
Entropy at 298.15 K (vibrations below 60 cm^-1 counted as 60): 417.1 J/(mol K)
Rotational constants (GHz): 4.995, 0.681, 0.666

### CCOC(=O)Cc1ccccc1, C10H12O2

24
CCOC(=O)Cc1ccccc1
C -0.30 -0.42 3.00
C -1.07 0.85 2.74
O -0.86 1.31 1.39
C -1.60 0.70 0.45
O -2.46 -0.12 0.68
C -1.19 1.14 -0.93
C -0.02 0.30 -1.39
C 1.29 0.79 -1.29
C 2.36 -0.00 -1.68
C 2.15 -1.28 -2.17
C 0.85 -1.78 -2.27
C -0.23 -0.99 -1.88
H -0.67 -1.22 2.36
H 0.76 -0.27 2.80
H -0.43 -0.72 4.04
H -2.14 0.71 2.90
H -0.72 1.67 3.36
H -0.91 2.19 -0.91
H -2.04 1.00 -1.59
H 1.46 1.78 -0.91
H 3.37 0.39 -1.61
H 2.98 -1.90 -2.48
H 0.67 -2.77 -2.65
H -1.24 -1.37 -1.94

Harmonic vibrations (cm^-1): 14, 29, 47, 106, 123, 208, 234, 285, 334, 391, 410, 457, 483, 534, 628, 652, 707, 734, 774, 803, 858, 859, 865, 926, 949, 964, 988, 1006, 1019, 1050, 1070, 1102, 1129, 1157, 1174, 1200, 1205, 1224, 1288, 1324, 1336, 1342, 1365, 1404, 1428, 1483, 1490, 1495, 1502, 1514, 1533, 1634, 1653, 1790, 3050, 3082, 3086, 3127, 3134, 3144, 3153, 3177, 3179, 3189, 3198, 3208
Zero-point energy: 5.456 eV
Entropy at 298.15 K (vibrations below 60 cm^-1 counted as 60): 443.8 J/(mol K)
Rotational constants (GHz): 1.656, 0.567, 0.530

### CC(=O)OCCCP(C)C, C7H15O2P

25
CC(=O)OCCCP(C)C
C -0.22 3.55 1.77
C -1.10 2.35 1.97
O -2.16 2.34 2.54
O -0.54 1.25 1.43
C -1.31 0.04 1.57
C -0.55 -1.06 0.86
C -0.43 -0.84 -0.64
P 0.41 -2.23 -1.50
C 0.48 -1.50 -3.18
C 2.14 -1.92 -0.98
H -0.05 3.71 0.71
H -0.70 4.42 2.21
H 0.75 3.37 2.24
H -1.44 -0.17 2.63
H -2.29 0.20 1.13
H -1.08 -2.00 1.06
H 0.44 -1.15 1.32
H -1.43 -0.74 -1.07
H 0.10 0.10 -0.84
H -0.52 -1.45 -3.60
H 1.08 -2.14 -3.83
H 0.92 -0.50 -3.17
H 2.27 -2.19 0.07
H 2.81 -2.55 -1.56
H 2.42 -0.88 -1.12

Harmonic vibrations (cm^-1): 28, 35, 46, 63, 104, 133, 184, 192, 197, 214, 244, 275, 286, 315, 418, 473, 608, 645, 683, 726, 731, 748, 825, 848, 886, 916, 922, 964, 970, 1009, 1057, 1073, 1094, 1105, 1202, 1229, 1287, 1290, 1315, 1323, 1332, 1388, 1403, 1427, 1462, 1468, 1472, 1477, 1482, 1482, 1488, 1489, 1517, 1800, 3018, 3022, 3025, 3040, 3058, 3066, 3068, 3090, 3111, 3112, 3112, 3126, 3128, 3140, 3181
Zero-point energy: 5.805 eV
Entropy at 298.15 K (vibrations below 60 cm^-1 counted as 60): 487.3 J/(mol K)
Rotational constants (GHz): 2.396, 0.404, 0.389